## Conformers, calculated (gas phase, atoms numbered as in the SMILES, hydrogens last, from a machine-learned potential, ±0.4 kJ/mol)

### O=C(O)C[C@@H](O)[C@@H](O)C(F)(F)F

conformer: shape | energy above the lowest (kJ/mol)
- 1: O1-C2-O3-H13 -1°; O1-C2-C4-C5 -11°; C2-C4-C5-O6 56°; C4-C5-O6-H17 -57°; C4-C5-C7-O8 -62°; hydrogen bond O6-H···O1 1.97 Å; hydrogen bond O8-H···O6 2.20 Å | 0.0
- 2: O1-C2-O3-H13 -1°; O1-C2-C4-C5 -22°; C2-C4-C5-O6 -62°; C4-C5-O6-H17 99°; C4-C5-C7-O8 -81°; hydrogen bond O6-H···O8 2.15 Å; hydrogen bond O8-H···O1 1.79 Å | 0.7
- 3: O1-C2-O3-H13 -1°; O1-C2-C4-C5 -9°; C2-C4-C5-O6 61°; C4-C5-O6-H17 -63°; C4-C5-C7-O8 56°; hydrogen bond O6-H···O1 2.08 Å | 5.8
- 4: O1-C2-O3-H13 1°; O1-C2-C4-C5 -65°; C2-C4-C5-O6 -58°; C4-C5-O6-H17 -79°; C4-C5-C7-O8 31°; hydrogen bond O8-H···O1 1.96 Å | 14.1
- 5: O1-C2-O3-H13 0°; O1-C2-C4-C5 140°; C2-C4-C5-O6 68°; C4-C5-O6-H17 -51°; C4-C5-C7-O8 -60° | 14.3

### O=C(O)C[C@@H](O)[C@H](O)C(F)(F)F

- 1: O1-C2-O3-H13 -1°; O1-C2-C4-C5 -13°; C2-C4-C5-O6 59°; C4-C5-O6-H17 -58°; C4-C5-C7-O8 -71°; hydrogen bond O6-H···O1 2.01 Å; hydrogen bond O8-H···O6 2.14 Å | 0.0
- 2: O1-C2-O3-H13 -1°; O1-C2-C4-C5 -9°; C2-C4-C5-O6 59°; C4-C5-O6-H17 -63°; C4-C5-C7-O8 -174°; hydrogen bond O6-H···O1 2.03 Å; hydrogen bond O8-H···O6 2.07 Å | 3.0
- 3: O1-C2-O3-H13 -1°; O1-C2-C4-C5 -27°; C2-C4-C5-O6 -64°; C4-C5-O6-H17 115°; C4-C5-C7-O8 -96°; hydrogen bond O6-H···O8 2.01 Å; hydrogen bond O8-H···O1 1.85 Å | 6.6
- 4: O1-C2-O3-H13 -1°; O1-C2-C4-C5 -15°; C2-C4-C5-O6 66°; C4-C5-O6-H17 -62°; C4-C5-C7-O8 62°; hydrogen bond O6-H···O1 2.10 Å | 11.8
- 5: O1-C2-O3-H13 0°; O1-C2-C4-C5 153°; C2-C4-C5-O6 174°; C4-C5-O6-H17 -165°; C4-C5-C7-O8 -72°; hydrogen bond O8-H···O6 2.12 Å | 12.5

### N#CC/C=C/C=C\C=C/Cl

- 1: C2-C3-C4-C5 0°; C4-C5-C6-C7 -180°; C6-C7-C8-C9 -180° | 0.0
- 2: C2-C3-C4-C5 122°; C4-C5-C6-C7 180°; C6-C7-C8-C9 -180° | 5.0
- 3: C2-C3-C4-C5 2°; C4-C5-C6-C7 43°; C6-C7-C8-C9 -173° | 13.9
- 4: C2-C3-C4-C5 122°; C4-C5-C6-C7 43°; C6-C7-C8-C9 -173° | 15.5
- 5: C2-C3-C4-C5 122°; C4-C5-C6-C7 -42°; C6-C7-C8-C9 173° | 17.5

### CC(C)[C@H]1C=C[C@@H](F)C=C1

- 1: C1-C2-C4-C5 -60° | 0.0
- 2: C1-C2-C4-C5 178° | 5.0

### CC(C)[C@H]1C=C[C@H](F)C=C1

- 1: C1-C2-C4-C5 -60° | 0.0
- 2: C1-C2-C4-C5 56° | 3.8

### O=C(Nc1cccc2ncn(C(F)F)c12)c1ncnnc1[N+](=O)[O-]

- 1: O1-C2-N3-C4 -2°; C2-N3-C4-C5 -124°; C10-N11-C12-F13 -130°; O1-C2-C16-N17 162°; N20-C21-N22-O23 -71° | 0.0
- 2: O1-C2-N3-C4 3°; C2-N3-C4-C5 34°; C10-N11-C12-F13 114°; O1-C2-C16-N17 177°; N20-C21-N22-O23 91° | 6.6
- 3: O1-C2-N3-C4 1°; C2-N3-C4-C5 34°; C10-N11-C12-F13 -6°; O1-C2-C16-N17 172°; N20-C21-N22-O23 -82° | 6.7